**Acidities, calculated (isolated molecules, 298.15 K, machine-learned potential, ±0.6 kcal/mol)**

CC(=O)CCOC1CCC(C(N)=O)S1:

| ion formed | atom | deprotonation enthalpy (kcal/mol) |
| --- | --- | --- |
| CC(=O)[CH-]COC1CCC(C(N)=O)S1 | C | 347.6 |
| [CH2-]C(=O)CCOC1CCC(C(N)=O)S1 | C | 350.7 |
| CC(=O)CCOC1CCC(C([NH-])=O)S1 | N | 352.6 |
| CC(=O)CCOC1CC[C-](C(N)=O)S1 | C | 363.8 |

CC(=O)CCc1nc(NCO)ns1:

| ion formed | atom | deprotonation enthalpy (kcal/mol) |
| --- | --- | --- |
| CC(=O)[CH-]Cc1nc(NCO)ns1 | C | 349.0 |
| CC(=O)CCc1nc([N-]CO)ns1 | N | 351.2 |
| [CH2-]C(=O)CCc1nc(NCO)ns1 | C | 352.5 |
| CC(=O)CCc1nc(NC[O-])ns1 | O | 364.4 |

CC(=O)CN(C)c1c(O)ccc2c1NC(C)C2:

| ion formed | atom | deprotonation enthalpy (kcal/mol) |
| --- | --- | --- |
| CC(=O)[CH-]N(C)c1c(O)ccc2c1NC(C)C2 | C | 345.3 |
| [CH2-]C(=O)CN(C)c1c(O)ccc2c1NC(C)C2 | C | 345.9 |
| CC(=O)CN(C)c1c([O-])ccc2c1NC(C)C2 | O | 346.1 |
| CC(=O)CN(C)c1c(O)ccc2c1[N-]C(C)C2 | N | 354.0 |

CC(=O)CNC1NCCCN1:

| ion formed | atom | deprotonation enthalpy (kcal/mol) |
| --- | --- | --- |
| CC(=O)[CH-]NC1NCCCN1 | C | 359.6 |
| [CH2-]C(=O)CNC1NCCCN1 | C | 360.1 |
| CC(=O)C[N-]C1NCCCN1 | N | 377.6 |
| CC(=O)CNC1[N-]CCCN1 | N | 381.8 |